# Reaction enthalpies from bond strengths, computed (gas phase, 298.15 K, bond dissociation enthalpies in kJ/mol, machine-learned potential, ±2 kJ/mol)

COc1cnc(N)nn1 + ClCl -> NCl + COc1cnc(Cl)nn1: ΔH 55.8 kJ/mol
  broken: N-C in COc1cnc(N)nn1 463.5, Cl-Cl in ClCl 242.0
  formed: N-Cl in NCl 256.4, C-Cl in COc1cnc(Cl)nn1 393.3

CC(=O)NCSCF + C -> CCF + CC(=O)NCS: ΔH -0.9 kJ/mol
  broken: C-S in CC(=O)NCSCF 319.5, C-H in C 438.0
  formed: C-C in CCF 388.2, S-H in CC(=O)NCS 370.2

CC#CC=COC + F -> CC#CF + C=COC: ΔH 140.8 kJ/mol
  broken: C-C in CC#CC=COC 581.1, F-H in F 570.3
  formed: C-F in CC#CF 538.1, C-H in C=COC 472.5

OCOc1ncns1 + C -> CO + COc1ncns1: ΔH 62.0 kJ/mol
  broken: O-C in OCOc1ncns1 426.5, C-H in C 438.0
  formed: O-C in CO 384.1, C-H in COc1ncns1 418.4

COC(Cl)CO + Cl -> CCl + OCC(O)Cl: ΔH -11.6 kJ/mol
  broken: C-O in COC(Cl)CO 354.8, Cl-H in Cl 431.1
  formed: C-Cl in CCl 349.7, O-H in OCC(O)Cl 447.8